Bond lengths and angles, calculated (isolated molecules, atoms numbered as in the SMILES, hydrogens last)

Cc1ccc(/N=C\[C@]2(O[C@H]3CS3)OC[C@@H]3OCCC[C@@]3(Br)S2)o1

bond: length (Å)
C1-C2: 1.481
C2:C3: 1.361
C3:C4: 1.425
C4:C5: 1.364
C5-N6: 1.363
N6=C7: 1.277
C7-C8: 1.527
C8-O9: 1.414
O9-C10: 1.389
C10-C11: 1.469
C11-S12: 1.820
C8-O13: 1.382
O13-C14: 1.426
C14-C15: 1.521
C15-O16: 1.406
O16-C17: 1.422
C17-C18: 1.518
C18-C19: 1.526
C19-C20: 1.529
C20-Br21: 1.974
C20-S22: 1.795
C5:O23: 1.371
O23:C2: 1.360
S22-C8: 1.851
S12-C10: 1.820
C20-C15: 1.527

angle: value (degrees)
C1-C2-C3: 133.7
C1-C2-O23: 116.3
C3-C2-O23: 110.0
C2-C3-C4: 106.6
C3-C4-C5: 106.4
C4-C5-N6: 128.2
C4-C5-O23: 109.6
N6-C5-O23: 122.1
C5-N6-C7: 126.8
N6-C7-C8: 131.6
C7-C8-O9: 115.1
C7-C8-O13: 103.0
C7-C8-S22: 109.4
O9-C8-O13: 112.0

Cc1ccc(/N=C/[C@H]2CCCc3occc32)c(N(C)C)c1

bond: length (Å)
C1-C2: 1.503
C2:C3: 1.389
C3:C4: 1.392
C4:C5: 1.387
C5-N6: 1.418
N6=C7: 1.270
C7-C8: 1.496
C8-C9: 1.537
C9-C10: 1.529
C10-C11: 1.533
C11-C12: 1.482
C12:O13: 1.360
O13:C14: 1.366
C14:C15: 1.354
C15:C16: 1.437
C5:C17: 1.409
C17-N18: 1.417
N18-C19: 1.459
N18-C20: 1.448
C17:C21: 1.395
C21:C2: 1.396
C16-C8: 1.500
C16:C12: 1.355

angle: value (degrees)
C1-C2-C3: 121.3
C1-C2-C21: 120.2
C3-C2-C21: 118.5
C2-C3-C4: 120.3
C3-C4-C5: 120.9
C4-C5-N6: 119.4
C4-C5-C17: 119.8
N6-C5-C17: 120.7
C5-N6-C7: 116.3
N6-C7-C8: 121.9
C7-C8-C9: 111.2
C7-C8-C16: 109.9
C9-C8-C16: 108.4
C8-C9-C10: 111.7

Cc1ccc(/N=C/c2cccc(C(N)=O)c2)nn1

bond: length (Å)
C1-C2: 1.497
C2:C3: 1.404
C3:C4: 1.369
C4:C5: 1.401
C5-N6: 1.405
N6=C7: 1.279
C7-C8: 1.464
C8:C9: 1.394
C9:C10: 1.392
C10:C11: 1.386
C11:C12: 1.398
C12-C13: 1.498
C13-N14: 1.363
C13=O15: 1.216
C12:C16: 1.388
C5:N17: 1.328
N17:N18: 1.335
N18:C2: 1.330
C16:C8: 1.398

angle: value (degrees)
C1-C2-C3: 121.6
C1-C2-N18: 116.5
C3-C2-N18: 121.9
C2-C3-C4: 118.1
C3-C4-C5: 117.0
C4-C5-N6: 118.2
C4-C5-N17: 122.8
N6-C5-N17: 119.0
C5-N6-C7: 117.1
N6-C7-C8: 121.6
C7-C8-C9: 119.4
C7-C8-C16: 121.0
C9-C8-C16: 119.5
C8-C9-C10: 120.3

Cc1ccc(/N=C\c2cccc(C(N)=O)c2)nn1

bond: length (Å)
C1-C2: 1.497
C2:C3: 1.405
C3:C4: 1.368
C4:C5: 1.405
C5-N6: 1.402
N6=C7: 1.277
C7-C8: 1.479
C8:C9: 1.396
C9:C10: 1.391
C10:C11: 1.389
C11:C12: 1.393
C12-C13: 1.499
C13-N14: 1.358
C13=O15: 1.219
C12:C16: 1.390
C5:N17: 1.325
N17:N18: 1.341
N18:C2: 1.327
C16:C8: 1.396

angle: value (degrees)
C1-C2-C3: 121.6
C1-C2-N18: 116.8
C3-C2-N18: 121.6
C2-C3-C4: 118.3
C3-C4-C5: 117.1
C4-C5-N6: 118.2
C4-C5-N17: 122.6
N6-C5-N17: 119.0
C5-N6-C7: 121.9
N6-C7-C8: 128.7
C7-C8-C9: 118.5
C7-C8-C16: 122.3
C9-C8-C16: 119.2
C8-C9-C10: 120.2